**Bond dissociation enthalpies (computed, isolated molecules, 298.15 K, machine-learned potential, ±2 kJ/mol)**

COC(=O)C=CCC(C)=O

bond  radicals formed              bond dissociation enthalpy (kJ/mol)
C-O   [CH3] + CC(=O)CC=CC([O])=O   368.1
C-O   C[O] + CC(=O)CC=C[C]=O       418.3
C-C   CO[C]=O + [CH]=CCC(C)=O      444.2
C-C   [CH]=CC(=O)OC + [CH2]C(C)=O  405.2
C-C   [CH2]C=CC(=O)OC + C[C]=O     278.3
C-C   COC(=O)C=CC[C]=O + [CH3]     356.2
C-H   [CH2]OC(=O)C=CCC(C)=O + [H]  416.8
C-H   COC(=O)[C]=CCC(C)=O + [H]    469.5
C-H   COC(=O)C=[C]CC(C)=O + [H]    454.0
C-H   COC(=O)C=C[CH]C(C)=O + [H]   338.3
C-H   [CH2]C(=O)CC=CC(=O)OC + [H]  404.0

COC(=O)C=CCc1ccccc1

bond  radicals formed                bond dissociation enthalpy (kJ/mol)
C-O   [CH3] + [O]C(=O)C=CCc1ccccc1   365.8
C-O   C[O] + O=[C]C=CCc1ccccc1       417.1
C-C   CO[C]=O + [CH]=CCc1ccccc1      448.1
C-C   [CH]=CC(=O)OC + [CH2]c1ccccc1  382.1
C-C   [CH2]C=CC(=O)OC + [c]1ccccc1   362.7
C-H   [CH2]OC(=O)C=CCc1ccccc1 + [H]  413.6
C-H   COC(=O)[C]=CCc1ccccc1 + [H]    470.7
C-H   COC(=O)C=[C]Cc1ccccc1 + [H]    456.4
C-H   COC(=O)C=C[CH]c1ccccc1 + [H]   335.6
C-H   COC(=O)C=CCc1[c]cccc1 + [H]    471.8
C-H   COC(=O)C=CCc1c[c]ccc1 + [H]    471.3
C-H   COC(=O)C=CCc1cc[c]cc1 + [H]    472.5

COC(=O)C=CF

bond  radicals formed        bond dissociation enthalpy (kJ/mol)
C-O   [CH3] + [O]C(=O)C=CF   372.2
C-O   C[O] + O=[C]C=CF       417.2
C-C   CO[C]=O + [CH]=CF      455.5
C-F   [CH]=CC(=O)OC + [F]    523.6
C-H   [CH2]OC(=O)C=CF + [H]  415.5
C-H   COC(=O)[C]=CF + [H]    484.1
C-H   COC(=O)C=[C]F + [H]    478.0

COC(=O)C=CN

bond  radicals formed        bond dissociation enthalpy (kJ/mol)
C-O   [CH3] + NC=CC([O])=O   369.9
C-O   C[O] + NC=C[C]=O       421.2
C-C   CO[C]=O + [CH]=CN      482.1
C-N   [CH]=CC(=O)OC + [NH2]  468.1
C-H   [CH2]OC(=O)C=CN + [H]  412.2
C-H   COC(=O)[C]=CN + [H]    488.6
C-H   COC(=O)C=[C]N + [H]    460.5
N-H   COC(=O)C=C[NH] + [H]   399.3

COC(=O)C=CNC(C)=O

bond  radicals formed              bond dissociation enthalpy (kJ/mol)
C-O   [CH3] + CC(=O)NC=CC([O])=O   375.5
C-O   C[O] + CC(=O)NC=C[C]=O       428.0
C-C   CO[C]=O + [CH]=CNC(C)=O      476.3
C-N   [CH]=CC(=O)OC + CC([NH])=O   496.1
C-N   COC(=O)C=C[NH] + C[C]=O      370.6
C-C   COC(=O)C=CN[C]=O + [CH3]     379.8
C-H   [CH2]OC(=O)C=CNC(C)=O + [H]  414.4
C-H   COC(=O)[C]=CNC(C)=O + [H]    486.1
C-H   COC(=O)C=[C]NC(C)=O + [H]    476.2
N-H   COC(=O)C=C[N]C(C)=O + [H]    427.8
C-H   [CH2]C(=O)NC=CC(=O)OC + [H]  409.3

COC(=O)C=COC(F)(F)F

bond  radicals formed                bond dissociation enthalpy (kJ/mol)
C-O   [CH3] + [O]C(=O)C=COC(F)(F)F   373.1
C-O   C[O] + O=[C]C=COC(F)(F)F       418.7
C-C   CO[C]=O + [CH]=COC(F)(F)F      456.0
C-O   [CH]=CC(=O)OC + [O]C(F)(F)F    464.5
C-O   COC(=O)C=C[O] + F[C](F)F       337.5
C-F   COC(=O)C=CO[C](F)F + [F]       534.7
C-H   [CH2]OC(=O)C=COC(F)(F)F + [H]  415.6
C-H   COC(=O)[C]=COC(F)(F)F + [H]    485.0
C-H   COC(=O)C=[C]OC(F)(F)F + [H]    480.3

COC(=O)C=CP(=O)(OC)OC

bond  radicals formed                  bond dissociation enthalpy (kJ/mol)
C-O   [CH3] + COP(=O)(C=CC([O])=O)OC   371.8
C-O   C[O] + COP(=O)(C=C[C]=O)OC       422.6
C-C   CO[C]=O + [CH]=CP(=O)(OC)OC      434.9
C-P   [CH]=CC(=O)OC + CO[P](=O)OC      427.0
O-P   COC(=O)C=C[P](=O)OC + C[O]       457.8
C-O   COC(=O)C=CP([O])(=O)OC + [CH3]   381.4
C-H   [CH2]OC(=O)C=CP(=O)(OC)OC + [H]  415.1
C-H   COC(=O)[C]=CP(=O)(OC)OC + [H]    462.0
C-H   COC(=O)C=[C]P(=O)(OC)OC + [H]    463.5
C-H   [CH2]OP(=O)(C=CC(=O)OC)OC + [H]  418.9

COC(=O)C=CS

bond  radicals formed        bond dissociation enthalpy (kJ/mol)
C-O   [CH3] + [O]C(=O)C=CS   372.7
C-O   C[O] + O=[C]C=CS       423.4
C-C   CO[C]=O + [CH]=CS      454.7
C-S   [CH]=CC(=O)OC + [SH]   380.8
C-H   [CH2]OC(=O)C=CS + [H]  414.5
C-H   COC(=O)[C]=CS + [H]    469.9
C-H   COC(=O)C=[C]S + [H]    450.7
S-H   COC(=O)C=C[S] + [H]    355.7